# Bonds broken and formed, calculated (gas phase, 298.15 K, bond dissociation enthalpies in kcal/mol, from a machine-learned potential, ±0.4 kcal/mol)

C=S + OO (hydrogen peroxide) → O (water) + OC=S
Broken: H-C in C=S 92.0, O-O in OO (hydrogen peroxide) 50.1
Formed: H-O in O (water) 118.6, C-O in OC=S 104.1
ΔH = 142.1 - 222.7 = -80.6 kcal/mol